# Computed geometry (gas phase, Å, at the energy minimum)

28
C12H14N2
C 0.4997 -0.8642 -1.9158
H 0.5649 3.5349 0.4520
H 0.8100 -2.5153 -3.2540
H -1.0017 2.3843 2.7486
C 0.1734 -3.1670 -1.3081
C 0.1323 -0.4532 -0.6298
H -2.9029 1.0552 2.4691
N -2.0666 0.7801 1.9714
C 0.1415 1.0105 -0.3051
H 1.9050 2.8915 1.4208
C -0.2138 -1.4235 0.3100
H -2.3738 0.4199 1.0757
C -1.1904 1.9347 1.7722
C 0.5226 -2.2049 -2.2600
H 0.6277 0.7943 1.8065
H -1.6354 2.7144 1.1395
H 1.6188 2.3012 -1.4529
C -0.1958 -2.7726 -0.0234
H 0.7769 -0.1211 -2.6522
H -0.6542 1.5160 -0.8629
H -0.5107 -1.1242 1.3058
N 0.2200 -5.6814 -1.9369
H 2.3197 1.1359 -0.3103
C 0.1985 -4.5582 -1.6544
H -0.4648 -3.5206 0.7084
C 1.1054 2.6302 0.7323
C 1.4685 1.7869 -0.5064
C 0.1253 1.5163 1.1599

Structure: N#Cc1ccc([C@@H]2CC[C@H]2CN)cc1